**Reaction enthalpies from bond strengths (computed, isolated molecules, 298.15 K, bond dissociation enthalpies in kcal/mol, machine-learned potential, ±0.4 kcal/mol)**

dimethyl carbonate (COC(=O)OC) + hydrogen ([H][H]) → methyl formate (COC=O) + methanol (CO); broken C-O in dimethyl carbonate (COC(=O)OC) 102.6, H-H in hydrogen ([H][H]) 104.1; formed C-H in methyl formate (COC=O) 99.4, O-H in methanol (CO) 104.7; ΔH 206.7 - 204.1 = 2.6 kcal/mol